Electron affinities of radicals, calculated (gas phase, 298.15 K, ±0.5 kcal/mol)

radical,anion,electron affinity (kcal/mol)
C#CCC([O])CN(C)C,C#CCC([O-])CN(C)C,50.2
[C]#CCC(O)CN(C)C,[C-]#CCC(O)CN(C)C,73.4